A distorted molecule, calculated forces (hartree/bohr, ±0.00018) and positions (bohr). Atoms in the order of the SMILES, hydrogens last

## O=CCCC(=O)CCO

Energy above the relaxed shape: 0.1134 hartree

19
forces, positions
O 0.0229 -0.0490 0.0580 4.215 2.730 -0.585
C -0.0791 0.0368 -0.0805 4.868 1.663 1.490
C 0.0762 -0.0065 -0.1565 3.629 -0.773 2.536
C -0.0684 -0.0195 0.1028 2.025 -1.903 0.228
C -0.0208 0.0071 0.0689 -0.503 -0.313 0.172
O 0.0484 -0.0369 -0.0416 -1.384 1.025 1.977
C 0.0092 -0.0088 -0.0848 -2.194 -0.647 -1.933
C 0.0812 0.1057 -0.1473 -4.950 0.254 -1.670
O -0.0135 -0.0695 -0.0106 -5.029 3.176 -1.556
H 0.0320 0.0096 0.0321 5.934 2.886 2.597
H -0.0022 -0.0175 0.0175 5.395 -1.816 2.606
H -0.0473 0.0094 0.0804 2.892 -0.320 4.175
H 0.0257 0.0081 -0.0308 2.793 -2.154 -1.553
H 0.0157 0.0587 -0.0094 1.311 -4.091 0.763
H -0.0063 0.0350 0.0245 -2.010 -2.643 -2.915
H -0.0219 -0.0185 0.0199 -1.173 0.616 -3.450
H 0.0025 -0.0050 0.0116 -5.849 -0.041 -3.531
H -0.0741 -0.0598 0.1124 -5.824 -0.645 -0.407
H 0.0198 0.0205 0.0333 -4.064 3.260 -0.087